Tautomeric equilibria (calculated, isolated molecules, 298.15 K, ±0.4 kcal/mol)

tautomer A,tautomer B,ΔH (A to B) (kcal/mol),ΔG (A to B) (kcal/mol),B at equilibrium (%)
NC(=O)C12CCC1CC2,N=C(O)C12CCC1CC2,11.0,11.3,<1
C#CCC(=O)CC=O,C#CCC(O)=CC=O,-4.0,-2.8,>99
C#CCC(=O)CC=O,C#CC=C(O)CC=O,3.0,3.1,<1
C#CCC(=O)CC=O,C#CCC(=O)C=CO,-4.2,-3.1,>99
C#CCC(=O)CC=O,C#CC=C(O)C=CO,6.4,7.2,<1